Tautomers, calculated (gas phase, 298.15 K, from a machine-learned potential, ±0.3 kcal/mol)

tautomer A: tautomer B | ΔH (A to B) (kcal/mol) | ΔG (A to B) (kcal/mol) | B at equilibrium (%)
OC1=COC1O: O=C1OCC1O | -33.4 | -33.2 | >99
OC1=C(O)OC1: O=C1OCC1O | -34.2 | -33.5 | >99
O=C1COC1O: O=C1OCC1O | -15.8 | -15.6 | >99